Electron affinities of radicals (computed, gas phase, 298.15 K, machine-learned potential, ±2 kJ/mol):

radical	anion	electron affinity (kJ/mol)
CCC1CCN([O])CC1	CCC1CCN([O-])CC1	56
CN1CCC(C[NH])CC1	CN1CCC(C[NH-])CC1	82
CN(C)C1CC[N]CC1	CN(C)C1CC[N-]CC1	85
CC1CCN([S])CC1	CC1CCN([S-])CC1	119
CCC1CCN([S])CC1	CCC1CCN([S-])CC1	128
CN1CC[C](C#N)CC1	CN1CC[C-](C#N)CC1	130
CCN1CCC([S])CC1	CCN1CCC([S-])CC1	207